## Bond lengths and angles of NN[C@@H]1S[C@@]2(B(O)O)OC[C@H]2[C@]1(F)Cl, calculated (isolated molecules, atoms numbered as in the SMILES, hydrogens last)

{"bond": "N1-N2", "length_angstrom": 1.424}
{"bond": "N2-C3", "length_angstrom": 1.424}
{"bond": "C3-S4", "length_angstrom": 1.845}
{"bond": "S4-C5", "length_angstrom": 1.807}
{"bond": "C5-B6", "length_angstrom": 1.595}
{"bond": "B6-O7", "length_angstrom": 1.350}
{"bond": "B6-O8", "length_angstrom": 1.353}
{"bond": "C5-O9", "length_angstrom": 1.457}
{"bond": "O9-C10", "length_angstrom": 1.445}
{"bond": "C10-C11", "length_angstrom": 1.532}
{"bond": "C11-C12", "length_angstrom": 1.511}
{"bond": "C12-F13", "length_angstrom": 1.362}
{"bond": "C12-Cl14", "length_angstrom": 1.787}
{"bond": "C12-C3", "length_angstrom": 1.530}
{"bond": "C11-C5", "length_angstrom": 1.554}
{"bond": "N1-H15", "length_angstrom": 1.014}
{"bond": "N1-H16", "length_angstrom": 1.009}
{"bond": "N2-H17", "length_angstrom": 1.013}
{"bond": "C3-H18", "length_angstrom": 1.089}
{"bond": "O7-H19", "length_angstrom": 0.963}
{"bond": "O8-H20", "length_angstrom": 0.960}
{"bond": "C10-H21", "length_angstrom": 1.090}
{"bond": "C10-H22", "length_angstrom": 1.088}
{"bond": "C11-H23", "length_angstrom": 1.086}

{"angle": "N1-N2-C3", "value_degrees": 110.5}
{"angle": "N2-C3-S4", "value_degrees": 115.5}
{"angle": "N2-C3-C12", "value_degrees": 113.3}
{"angle": "S4-C3-C12", "value_degrees": 104.0}
{"angle": "C3-S4-C5", "value_degrees": 93.6}
{"angle": "S4-C5-B6", "value_degrees": 112.4}
{"angle": "S4-C5-O9", "value_degrees": 114.0}
{"angle": "S4-C5-C11", "value_degrees": 108.0}
{"angle": "B6-C5-O9", "value_degrees": 111.7}
{"angle": "B6-C5-C11", "value_degrees": 118.7}
{"angle": "O9-C5-C11", "value_degrees": 90.5}
{"angle": "C5-B6-O7", "value_degrees": 118.5}
{"angle": "C5-B6-O8", "value_degrees": 122.0}
{"angle": "O7-B6-O8", "value_degrees": 119.4}